Tautomeric equilibria (computed, isolated molecules, 298.15 K, ±0.02 eV):

| tautomer A | tautomer B | ΔH (A to B) (eV) | ΔG (A to B) (eV) |
| --- | --- | --- | --- |
| C=C(S)OCc1ccccc1 | CC(=S)OCc1ccccc1 | -0.641 | -0.666 |